Reaction energies, computed (gas phase, 298.15 K, ±4 kJ/mol)

| reaction | type | ΔH (kJ/mol) |
| --- | --- | --- |
| O=C(OCC(F)(F)F)c1cccc(CO)c1 + ClCl (chlorine) ⇌ O=C(OCC(F)(F)F)c1cccc(CO)c1Cl + Cl (hydrogen chloride) | chlorination of the aromatic ring | -99 |
| O=C(OCC(F)(F)F)c1cccc(CO)c1 + ClCl (chlorine) ⇌ O=C(OCC(F)(F)F)c1cccc(C(O)Cl)c1 + Cl (hydrogen chloride) | chlorination of a saturated carbon | -137 |
| CS(=O)(=O)C1CCC(c2ccccc2)CC1 + ClCl (chlorine) ⇌ CS(=O)(=O)C1CCC(c2cccc(Cl)c2)CC1 + Cl (hydrogen chloride) | chlorination of the aromatic ring | -124 |
| CS(=O)(=O)C1CCC(c2ccccc2)CC1 + O[N+](=O)[O-] (nitric acid) ⇌ CS(=O)(=O)C1CCC(c2ccc([N+](=O)[O-])cc2)CC1 + O (water) | nitration of the aromatic ring with nitric acid | -128 |
| CC(=O)NC=CC=NB(O)O + O (water) ⇌ CC(=O)NCC(O)C=NB(O)O | addition of water to the C=C bond | -5 |
| CC(=O)NC=CC=NB(O)O + O (water) ⇌ CC(=O)NC(O)CC=NB(O)O | addition of water to the C=C bond | -13 |